**Enthalpies of homolysis of C=CCC(=C=O)COC (computed, isolated molecules, 298.15 K, machine-learned potential, ±0.5 kcal/mol)**

bond	radicals formed	enthalpy of homolysis (kcal/mol)
C-H	[CH]=CCC(=C=O)COC + hydrogen atom ([H])	111.5
C-H	C=[C]CC(=C=O)COC + hydrogen atom ([H])	108.7
C-H	[CH2]OCC(=C=O)CC=C + hydrogen atom ([H])	96.4
C-C	vinyl radical ([CH]=C) + [CH2]C(=C=O)COC	90.2
C-H	C=CCC(=C=O)[CH]OC + hydrogen atom ([H])	89.0
C-C	C=CC[C]=C=O + [CH2]OC	88.1
C-O	C=CCC(=C=O)C[O] + methyl radical ([CH3])	84.7
C-H	C=C[CH]C(=C=O)COC + hydrogen atom ([H])	79.4
C-C	allyl radical ([CH2]C=C) + COC[C]=C=O	76.6
C-O	[CH2]C(=C=O)CC=C + methoxy radical (C[O])	75.5